Bond lengths and angles, computed (isolated molecules, atoms numbered as in the SMILES, hydrogens last)

C[S@](=O)[C@@H](O)C(=O)CN:

| bond | length (Å) |
| --- | --- |
| C1-S2 | 1.788 |
| S2=O3 | 1.493 |
| S2-C4 | 1.864 |
| C4-O5 | 1.382 |
| C4-C6 | 1.530 |
| C6=O7 | 1.208 |
| C6-C8 | 1.520 |
| C8-N9 | 1.460 |

| angle | value (degrees) |
| --- | --- |
| C1-S2-O3 | 106.5 |
| C1-S2-C4 | 95.6 |
| O3-S2-C4 | 105.9 |
| S2-C4-O5 | 114.0 |
| S2-C4-C6 | 104.0 |
| O5-C4-C6 | 115.2 |
| C4-C6-O7 | 119.5 |
| C4-C6-C8 | 119.5 |
| O7-C6-C8 | 121.0 |
| C6-C8-N9 | 112.7 |

CC[C@]1(C#C[C@]2(OC)O[C@H]2NO)C[C@H]1NS(=O)(=O)[C@@H]1CCCNC1:

| bond | length (Å) |
| --- | --- |
| C1-C2 | 1.522 |
| C2-C3 | 1.515 |
| C3-C4 | 1.438 |
| C4#C5 | 1.208 |
| C5-C6 | 1.444 |
| C6-O7 | 1.374 |
| O7-C8 | 1.428 |
| C6-O9 | 1.438 |
| O9-C10 | 1.415 |
| C10-N11 | 1.428 |
| N11-O12 | 1.438 |
| C3-C13 | 1.513 |
| C13-C14 | 1.497 |
| C14-N15 | 1.433 |
| N15-S16 | 1.655 |
| S16=O17 | 1.432 |
| S16=O18 | 1.435 |
| S16-C19 | 1.779 |
| C19-C20 | 1.529 |
| C20-C21 | 1.526 |
| C21-C22 | 1.526 |
| C22-N23 | 1.460 |
| N23-C24 | 1.451 |
| C14-C3 | 1.518 |
| C24-C19 | 1.541 |
| C10-C6 | 1.468 |

| angle | value (degrees) |
| --- | --- |
| C1-C2-C3 | 112.3 |
| C2-C3-C4 | 116.0 |
| C2-C3-C13 | 118.5 |
| C2-C3-C14 | 116.2 |
| C4-C3-C13 | 117.2 |
| C4-C3-C14 | 117.7 |
| C13-C3-C14 | 59.2 |
| C3-C4-C5 | 178.2 |
| C4-C5-C6 | 174.3 |
| C5-C6-O7 | 115.9 |
| C5-C6-O9 | 116.3 |
| C5-C6-C10 | 123.0 |
| O7-C6-O9 | 115.0 |
| O7-C6-C10 | 115.6 |

CC[C@]1(C#C[C@]2(OC)O[C@@H]2NO)C[C@H]1NS(=O)(=O)[C@@H]1CCCNC1:

| bond | length (Å) |
| --- | --- |
| C1-C2 | 1.522 |
| C2-C3 | 1.510 |
| C3-C4 | 1.437 |
| C4#C5 | 1.207 |
| C5-C6 | 1.446 |
| C6-O7 | 1.373 |
| O7-C8 | 1.424 |
| C6-O9 | 1.416 |
| O9-C10 | 1.420 |
| C10-N11 | 1.442 |
| N11-O12 | 1.428 |
| C3-C13 | 1.526 |
| C13-C14 | 1.491 |
| C14-N15 | 1.439 |
| N15-S16 | 1.634 |
| S16=O17 | 1.441 |
| S16=O18 | 1.430 |
| S16-C19 | 1.795 |
| C19-C20 | 1.531 |
| C20-C21 | 1.528 |
| C21-C22 | 1.520 |
| C22-N23 | 1.461 |
| N23-C24 | 1.455 |
| C14-C3 | 1.517 |
| C24-C19 | 1.523 |
| C10-C6 | 1.473 |

| angle | value (degrees) |
| --- | --- |
| C1-C2-C3 | 112.4 |
| C2-C3-C4 | 118.5 |
| C2-C3-C13 | 119.4 |
| C2-C3-C14 | 119.2 |
| C4-C3-C13 | 113.6 |
| C4-C3-C14 | 113.7 |
| C13-C3-C14 | 58.7 |
| C3-C4-C5 | 169.7 |
| C4-C5-C6 | 172.4 |
| C5-C6-O7 | 117.3 |
| C5-C6-O9 | 115.5 |
| C5-C6-C10 | 118.9 |
| O7-C6-O9 | 112.7 |
| O7-C6-C10 | 119.4 |

CCOc1c(C)cccc1/C=C(/C)[C@H]1CCCCCN1:

| bond | length (Å) |
| --- | --- |
| C1-C2 | 1.508 |
| C2-O3 | 1.431 |
| O3-C4 | 1.380 |
| C4:C5 | 1.397 |
| C5-C6 | 1.501 |
| C5:C7 | 1.392 |
| C7:C8 | 1.391 |
| C8:C9 | 1.387 |
| C9:C10 | 1.398 |
| C10-C11 | 1.481 |
| C11=C12 | 1.340 |
| C12-C13 | 1.499 |
| C12-C14 | 1.511 |
| C14-C15 | 1.534 |
| C15-C16 | 1.528 |
| C16-C17 | 1.524 |
| C17-C18 | 1.526 |
| C18-C19 | 1.532 |
| C19-N20 | 1.460 |
| C10:C4 | 1.399 |
| N20-C14 | 1.467 |

| angle | value (degrees) |
| --- | --- |
| C1-C2-O3 | 108.0 |
| C2-O3-C4 | 112.8 |
| O3-C4-C5 | 117.6 |
| O3-C4-C10 | 120.2 |
| C5-C4-C10 | 122.1 |
| C4-C5-C6 | 120.0 |
| C4-C5-C7 | 118.3 |
| C6-C5-C7 | 121.7 |
| C5-C7-C8 | 120.8 |
| C7-C8-C9 | 119.9 |
| C8-C9-C10 | 121.0 |
| C9-C10-C11 | 120.1 |
| C9-C10-C4 | 117.9 |
| C11-C10-C4 | 122.0 |